Bond dissociation enthalpy by substituent (computed, isolated molecules, 298.15 K, machine-learned potential, ±2 kJ/mol)

{"substituent": "methoxycarbonyl", "molecule": "COC(=O)c1ccc(O)nn1", "product": "COC(=O)c1c[c]c(O)nn1 + [H]", "bond_dissociation_enthalpy_kj_per_mol": 475}
{"substituent": "aminomethyl", "molecule": "NCc1ccc(O)nn1", "product": "NCc1c[c]c(O)nn1 + [H]", "bond_dissociation_enthalpy_kj_per_mol": 472}
{"substituent": "cyclopropyl", "molecule": "Oc1ccc(C2CC2)nn1", "product": "Oc1[c]cc(C2CC2)nn1 + [H]", "bond_dissociation_enthalpy_kj_per_mol": 472}
{"substituent": "chloro", "molecule": "Oc1ccc(Cl)nn1", "product": "Oc1[c]cc(Cl)nn1 + [H]", "bond_dissociation_enthalpy_kj_per_mol": 475}
{"substituent": "methylsulfonyl", "molecule": "CS(=O)(=O)c1ccc(O)nn1", "product": "CS(=O)(=O)c1c[c]c(O)nn1 + [H]", "bond_dissociation_enthalpy_kj_per_mol": 477}
{"substituent": "H", "molecule": "Oc1cccnn1", "product": "Oc1[c]ccnn1 + [H]", "bond_dissociation_enthalpy_kj_per_mol": 473}
{"substituent": "acetoxy", "molecule": "CC(=O)Oc1ccc(O)nn1", "product": "CC(=O)Oc1c[c]c(O)nn1 + [H]", "bond_dissociation_enthalpy_kj_per_mol": 475}
{"substituent": "vinyl", "molecule": "C=Cc1ccc(O)nn1", "product": "C=Cc1c[c]c(O)nn1 + [H]", "bond_dissociation_enthalpy_kj_per_mol": 473}
{"substituent": "amino", "molecule": "Nc1ccc(O)nn1", "product": "Nc1c[c]c(O)nn1 + [H]", "bond_dissociation_enthalpy_kj_per_mol": 473}
{"substituent": "carbamoyl", "molecule": "NC(=O)c1ccc(O)nn1", "product": "NC(=O)c1c[c]c(O)nn1 + [H]", "bond_dissociation_enthalpy_kj_per_mol": 476}
{"substituent": "methoxy", "molecule": "COc1ccc(O)nn1", "product": "COc1c[c]c(O)nn1 + [H]", "bond_dissociation_enthalpy_kj_per_mol": 474}
{"substituent": "trifluoromethyl", "molecule": "Oc1ccc(C(F)(F)F)nn1", "product": "Oc1[c]cc(C(F)(F)F)nn1 + [H]", "bond_dissociation_enthalpy_kj_per_mol": 477}